Calculated reaction thermochemistry (isolated molecules, 298.15 K, ±0.6 kcal/mol)

reaction: type; ΔH (kcal/mol)
NC(=O)CC(O)=CCO + BrBr ⇌ NC(=O)CC(O)(Br)C(Br)CO: addition of bromine to the C=C bond; -28.8
NC(=O)CC(O)=CCO + O ⇌ N + O=C(O)CC(O)=CCO: hydrolysis of the C(=O)-N bond; 3.9
NC(=O)CC(O)=CCO + [H][H] ⇌ NC(=O)CC(O)CCO: hydrogenation of the C=C bond; -26.2
NC(=O)CC(O)=CCO + Cl ⇌ NC(=O)CC(O)C(Cl)CO: addition of hydrogen chloride to the C=C bond; -12.0
NC(=O)CC(O)=CCO + O ⇌ NC(=O)CC(O)(O)CCO: addition of water to the C=C bond; -16.8
NC(=O)CC(O)=CCO + C=CC=C ⇌ NC(=O)CC1(O)CC=CCC1CO: Diels-Alder reaction with 1,3-butadiene; -38.6
NC(=O)CC(O)=CCO + C ⇌ C=C(O)CC(N)=O + CCO: exchange of groups with methane; 5.2
NC(=O)CC(O)=CCO + Br ⇌ NC(=O)CC(O)C(Br)CO: addition of hydrogen bromide to the C=C bond; -13.8